# Reaction energies, computed (isolated molecules, 298.15 K, ±0.6 kcal/mol)

{"reaction": "COC(C)CC(Cl)C(=O)O + Cl (hydrogen chloride) = COC(C)CCC(=O)O + ClCl (chlorine)", "reaction_enthalpy_kcal_per_mol": 25.7}
{"reaction": "CNC(=O)CCC(C)OC + O (water) = COC(C)CCC(=O)O + CN (methylamine)", "reaction_enthalpy_kcal_per_mol": 6.5}
{"reaction": "CCC(C)OC + O=C=O (carbon dioxide) = COC(C)CCC(=O)O", "reaction_enthalpy_kcal_per_mol": 5.5}
{"reaction": "CCCC(C)OC + O=CO (formic acid) = COC(C)CCC(=O)O + C (methane)", "reaction_enthalpy_kcal_per_mol": -11.1}
{"reaction": "COC(=O)CCC(C)OC + O (water) = COC(C)CCC(=O)O + CO (methanol)", "reaction_enthalpy_kcal_per_mol": 4.2}
{"reaction": "CC(CCC(=O)O)OCCl + Cl (hydrogen chloride) = COC(C)CCC(=O)O + ClCl (chlorine)", "reaction_enthalpy_kcal_per_mol": 31.5}
{"reaction": "CCCC(=O)O + CCOC = COC(C)CCC(=O)O + C (methane)", "reaction_enthalpy_kcal_per_mol": -6.4}